## Bond lengths and angles of CN(C)C/N=C\C[N+](=O)[O-] (calculated, isolated molecules, atoms numbered as in the SMILES, hydrogens last)

{"bond": "C1-N2", "length_angstrom": 1.454}
{"bond": "N2-C3", "length_angstrom": 1.457}
{"bond": "N2-C4", "length_angstrom": 1.453}
{"bond": "C4-N5", "length_angstrom": 1.459}
{"bond": "N5=C6", "length_angstrom": 1.268}
{"bond": "C6-C7", "length_angstrom": 1.509}
{"bond": "C7-N8", "length_angstrom": 1.494}
{"bond": "N8=O9", "length_angstrom": 1.222}
{"bond": "N8-O10", "length_angstrom": 1.220}
{"bond": "C1-H11", "length_angstrom": 1.089}
{"bond": "C1-H12", "length_angstrom": 1.100}
{"bond": "C1-H13", "length_angstrom": 1.088}
{"bond": "C3-H14", "length_angstrom": 1.100}
{"bond": "C3-H15", "length_angstrom": 1.088}
{"bond": "C3-H16", "length_angstrom": 1.087}
{"bond": "C4-H17", "length_angstrom": 1.094}
{"bond": "C4-H18", "length_angstrom": 1.098}
{"bond": "C6-H19", "length_angstrom": 1.087}
{"bond": "C7-H20", "length_angstrom": 1.083}
{"bond": "C7-H21", "length_angstrom": 1.087}

{"angle": "C1-N2-C3", "value_degrees": 110.1}
{"angle": "C1-N2-C4", "value_degrees": 109.8}
{"angle": "C3-N2-C4", "value_degrees": 110.4}
{"angle": "N2-C4-N5", "value_degrees": 112.3}
{"angle": "C4-N5-C6", "value_degrees": 117.8}
{"angle": "N5-C6-C7", "value_degrees": 126.8}
{"angle": "C6-C7-N8", "value_degrees": 108.7}
{"angle": "C7-N8-O9", "value_degrees": 116.7}
{"angle": "C7-N8-O10", "value_degrees": 117.7}
{"angle": "O9-N8-O10", "value_degrees": 125.6}